# Reaction thermochemistry (computed, gas phase, 298.15 K, ±3 kJ/mol)

reaction                                                                                     type                                             ΔH (kJ/mol)
NCCNC(=O)C(N)O + methane, C ⇌ CC(N)O + NCCNC=O                                               exchange of groups with methane                  43.7
NCCNC(=O)C(N)O + water, O ⇌ NC(O)C(=O)O + NCCN                                               hydrolysis of the C(=O)-N bond                   47.0
CC(C)(C)c1ccc(F)s1 + nitric acid, O[N+](=O)[O-] ⇌ CC(C)(C)c1sc(F)cc1[N+](=O)[O-] + water, O  nitration of the aromatic ring with nitric acid  -102.1
CC(C)(C)c1ccc(F)s1 + chlorine, ClCl ⇌ CC(C)(C)c1sc(F)cc1Cl + hydrogen chloride, Cl           chlorination of the aromatic ring                -110.7
C=CCC(O)(C#N)SC + hydrogen bromide, Br ⇌ CSC(O)(C#N)CCCBr                                    addition of hydrogen bromide to the C=C bond     -74.4
C=CCC(O)(C#N)SC + 1,3-butadiene, C=CC=C ⇌ CSC(O)(C#N)CC1CC=CCC1                              Diels-Alder reaction with 1,3-butadiene          -165.0
CC(=O)c1cccc(C(=O)OCC(=O)O)c1 ⇌ COC(=O)c1cccc(C(C)=O)c1 + carbon dioxide, O=C=O              loss of carbon dioxide                           -33.8
CC(=O)c1cccc(C(=O)OCC(=O)O)c1 + water, O ⇌ CC(O)(O)c1cccc(C(=O)OCC(=O)O)c1                   hydration of the carbonyl group                  -13.1
C=Cc1ccncc1F + hydrogen, [H][H] ⇌ CCc1ccncc1F                                                hydrogenation of the C=C bond                    -123.4
C=Cc1ccncc1F + methane, C ⇌ ethylene, C=C + Cc1ccncc1F                                       exchange of groups with methane                  22.6
O=CC=Cc1cccs1 + methane, C ⇌ 2-vinylthiophene, C=Cc1cccs1 + acetaldehyde, CC=O               exchange of groups with methane                  32.4
O=CC=Cc1cccs1 + hydrogen, [H][H] ⇌ O=CCCc1cccs1                                              hydrogenation of the C=C bond                    -92.4